## Calculated conformers of CN(C)CC(=O)c1ccc2c(C(N)=O)n[nH]c2c1 (gas phase, atoms numbered as in the SMILES, hydrogens last, ±0.1 kcal/mol)

{"conformer": "1", "shape": "C1-N2-C4-C5 174°; N2-C4-C5-O6 118°; C4-C5-C7-C8 -2°; C10-C11-C12-N13 -180°; C11-C12-N13-H29 -1°", "delta_e_kcal_per_mol": 0.00}
{"conformer": "2", "shape": "C1-N2-C4-C5 -65°; N2-C4-C5-O6 120°; C4-C5-C7-C8 -5°; C10-C11-C12-N13 179°; C11-C12-N13-H29 2°", "delta_e_kcal_per_mol": 0.00}
{"conformer": "3", "shape": "C1-N2-C4-C5 72°; N2-C4-C5-O6 -3°; C4-C5-C7-C8 3°; C10-C11-C12-N13 -180°; C11-C12-N13-H29 0°", "delta_e_kcal_per_mol": 1.06}
{"conformer": "4", "shape": "C1-N2-C4-C5 -66°; N2-C4-C5-O6 0°; C4-C5-C7-C8 180°; C10-C11-C12-N13 -179°; C11-C12-N13-H29 -178°", "delta_e_kcal_per_mol": 1.53}
{"conformer": "5", "shape": "C1-N2-C4-C5 166°; N2-C4-C5-O6 2°; C4-C5-C7-C8 177°; C10-C11-C12-N13 180°; C11-C12-N13-H29 3°", "delta_e_kcal_per_mol": 1.91}